Calculated reaction thermochemistry (isolated molecules, 298.15 K, ±0.6 kcal/mol)

{"reaction": "OB(O)OCBr + N ⇌ NCOB(O)O + Br", "type": "exchange of bromine for amino", "reaction_enthalpy_kcal_per_mol": -1.9, "gibbs_energy_of_reaction_kcal_per_mol": -1.1}
{"reaction": "OB(O)OCBr + ClCl ⇌ OB(O)OC(Cl)Br + Cl", "type": "chlorination of a saturated carbon", "reaction_enthalpy_kcal_per_mol": -26.2, "gibbs_energy_of_reaction_kcal_per_mol": -25.6}
{"reaction": "OB(O)OCBr + Cl ⇌ OB(O)OCCl + Br", "type": "exchange of bromine for chlorine", "reaction_enthalpy_kcal_per_mol": 1.4, "gibbs_energy_of_reaction_kcal_per_mol": 1.3}
{"reaction": "OB(O)OCC(F)(F)F + C ⇌ CC(F)(F)F + COB(O)O", "type": "exchange of groups with methane", "reaction_enthalpy_kcal_per_mol": 0.8, "gibbs_energy_of_reaction_kcal_per_mol": -1.1}
{"reaction": "OB(O)OCC(F)(F)F + C ⇌ CCOB(O)O + FC(F)F", "type": "exchange of groups with methane", "reaction_enthalpy_kcal_per_mol": 6.0, "gibbs_energy_of_reaction_kcal_per_mol": 4.2}
{"reaction": "OB(O)OCC(F)(F)F + ClCl ⇌ OB(O)OC(Cl)C(F)(F)F + Cl", "type": "chlorination of a saturated carbon", "reaction_enthalpy_kcal_per_mol": -27.1, "gibbs_energy_of_reaction_kcal_per_mol": -26.4}
{"reaction": "OB(O)OCC1CO1 + C ⇌ CC1CO1 + COB(O)O", "type": "exchange of groups with methane", "reaction_enthalpy_kcal_per_mol": 4.2, "gibbs_energy_of_reaction_kcal_per_mol": 0.8}
{"reaction": "OB(O)OCC1CO1 + ClCl ⇌ OB(O)OCC1(Cl)CO1 + Cl", "type": "chlorination of a saturated carbon", "reaction_enthalpy_kcal_per_mol": -31.8, "gibbs_energy_of_reaction_kcal_per_mol": -31.7}
{"reaction": "OB(O)OCC1CO1 + O ⇌ OCC(O)COB(O)O", "type": "opening of the epoxide with water", "reaction_enthalpy_kcal_per_mol": -23.2, "gibbs_energy_of_reaction_kcal_per_mol": -13.3}
{"reaction": "OB(O)OCC1CO1 + ClCl ⇌ OB(O)OC(Cl)C1CO1 + Cl", "type": "chlorination of a saturated carbon", "reaction_enthalpy_kcal_per_mol": -30.7, "gibbs_energy_of_reaction_kcal_per_mol": -31.1}
{"reaction": "OB(O)OCCCl + ClCl ⇌ OB(O)OC(Cl)CCl + Cl", "type": "chlorination of a saturated carbon", "reaction_enthalpy_kcal_per_mol": -31.6, "gibbs_energy_of_reaction_kcal_per_mol": -30.8}
{"reaction": "OB(O)OCCCl + O ⇌ OCCOB(O)O + Cl", "type": "exchange of chlorine for hydroxyl", "reaction_enthalpy_kcal_per_mol": 4.8, "gibbs_energy_of_reaction_kcal_per_mol": 5.5}
{"reaction": "OB(O)OCCCl + ClCl ⇌ OB(O)OCC(Cl)Cl + Cl", "type": "chlorination of a saturated carbon", "reaction_enthalpy_kcal_per_mol": -26.8, "gibbs_energy_of_reaction_kcal_per_mol": -25.9}
{"reaction": "OB(O)OCCCl + C ⇌ CCCl + COB(O)O", "type": "exchange of groups with methane", "reaction_enthalpy_kcal_per_mol": 4.6, "gibbs_energy_of_reaction_kcal_per_mol": 2.2}
{"reaction": "OB(O)OCCCl ⇌ C=COB(O)O + Cl", "type": "loss of hydrogen chloride", "reaction_enthalpy_kcal_per_mol": 11.9, "gibbs_energy_of_reaction_kcal_per_mol": 1.5}
{"reaction": "OB(O)OCCCl + C ⇌ CCOB(O)O + CCl", "type": "exchange of groups with methane", "reaction_enthalpy_kcal_per_mol": 3.5, "gibbs_energy_of_reaction_kcal_per_mol": 2.3}
{"reaction": "OB(O)OCCF + ClCl ⇌ OB(O)OC(Cl)CF + Cl", "type": "chlorination of a saturated carbon", "reaction_enthalpy_kcal_per_mol": -31.6, "gibbs_energy_of_reaction_kcal_per_mol": -31.0}
{"reaction": "OB(O)OCCF + C ⇌ CCF + COB(O)O", "type": "exchange of groups with methane", "reaction_enthalpy_kcal_per_mol": 3.9, "gibbs_energy_of_reaction_kcal_per_mol": 1.4}
{"reaction": "OB(O)OCCF + C ⇌ CCOB(O)O + CF", "type": "exchange of groups with methane", "reaction_enthalpy_kcal_per_mol": 4.5, "gibbs_energy_of_reaction_kcal_per_mol": 3.2}
{"reaction": "OB(O)OCCF + ClCl ⇌ OB(O)OCC(F)Cl + Cl", "type": "chlorination of a saturated carbon", "reaction_enthalpy_kcal_per_mol": -30.4, "gibbs_energy_of_reaction_kcal_per_mol": -29.9}
{"reaction": "OB(O)OCCc1ccccc1 + ClCl ⇌ OB(O)OCC(Cl)c1ccccc1 + Cl", "type": "chlorination of a saturated carbon", "reaction_enthalpy_kcal_per_mol": -28.9, "gibbs_energy_of_reaction_kcal_per_mol": -28.3}
{"reaction": "OB(O)OCCc1ccccc1 + ClCl ⇌ OB(O)OCCc1ccc(Cl)cc1 + Cl", "type": "chlorination of the aromatic ring", "reaction_enthalpy_kcal_per_mol": -29.6, "gibbs_energy_of_reaction_kcal_per_mol": -29.0}
{"reaction": "OB(O)OCCc1ccccc1 + O[N+](=O)[O-] ⇌ O=[N+]([O-])c1ccccc1CCOB(O)O + O", "type": "nitration of the aromatic ring with nitric acid", "reaction_enthalpy_kcal_per_mol": -27.5, "gibbs_energy_of_reaction_kcal_per_mol": -25.8}
{"reaction": "OB(O)OCCc1ccccc1 + C ⇌ CCOB(O)O + Cc1ccccc1", "type": "exchange of groups with methane", "reaction_enthalpy_kcal_per_mol": 3.1, "gibbs_energy_of_reaction_kcal_per_mol": -0.4}
{"reaction": "OB(O)OCCc1ccccc1 + O[N+](=O)[O-] ⇌ O=[N+]([O-])c1cccc(CCOB(O)O)c1 + O", "type": "nitration of the aromatic ring with nitric acid", "reaction_enthalpy_kcal_per_mol": -30.4, "gibbs_energy_of_reaction_kcal_per_mol": -28.9}
{"reaction": "OB(O)OCCc1ccccc1 + ClCl ⇌ OB(O)OCCc1cccc(Cl)c1 + Cl", "type": "chlorination of the aromatic ring", "reaction_enthalpy_kcal_per_mol": -29.8, "gibbs_energy_of_reaction_kcal_per_mol": -29.0}
{"reaction": "OB(O)OCCc1ccccc1 + ClCl ⇌ OB(O)OC(Cl)Cc1ccccc1 + Cl", "type": "chlorination of a saturated carbon", "reaction_enthalpy_kcal_per_mol": -32.4, "gibbs_energy_of_reaction_kcal_per_mol": -31.9}
{"reaction": "OB(O)OCCc1ccccc1 + C ⇌ CCc1ccccc1 + COB(O)O", "type": "exchange of groups with methane", "reaction_enthalpy_kcal_per_mol": 6.2, "gibbs_energy_of_reaction_kcal_per_mol": 2.8}